Bond dissociation enthalpies, calculated (gas phase, 298.15 K, some bonds left out, from a machine-learned potential, ±2 kJ/mol):

CC(C)CC(=O)C(=O)O:

bond	radicals formed	bond dissociation enthalpy (kJ/mol)
C-C	[CH3] + C[CH]CC(=O)C(=O)O	368.1
C-C	C[CH]C + [CH2]C(=O)C(=O)O	339.4
C-C	[CH2]C(C)C + O=[C]C(=O)O	370.4
C-C	CC(C)C[C]=O + O=[C]O	339.1
C-O	CC(C)CC(=O)[C]=O + [OH]	450.6
C-H	[CH2]C(C)CC(=O)C(=O)O + [H]	427.0
C-H	C[C](C)CC(=O)C(=O)O + [H]	401.7
C-H	CC(C)[CH]C(=O)C(=O)O + [H]	375.0

Nc1ccc(N)s1:

bond	radicals formed	bond dissociation enthalpy (kJ/mol)
C-N	[NH2] + Nc1cc[c]s1	434.4
N-H	[NH]c1ccc(N)s1 + [H]	317.5
C-H	Nc1[c]cc(N)s1 + [H]	482.9

CC(O)CN(C)C:

bond	radicals formed	bond dissociation enthalpy (kJ/mol)
C-C	[CH3] + CN(C)C[CH]O	359.7
C-O	C[CH]CN(C)C + [OH]	409.3
C-C	C[CH]O + [CH2]N(C)C	337.3
C-N	[CH2]C(C)O + C[N]C	345.0
C-N	C[N]CC(C)O + [CH3]	327.6
C-H	[CH2]C(O)CN(C)C + [H]	429.9
C-H	C[C](O)CN(C)C + [H]	386.5
O-H	CC([O])CN(C)C + [H]	442.2
C-H	CC(O)[CH]N(C)C + [H]	394.1
C-H	[CH2]N(C)CC(C)O + [H]	387.8

CC(C)(N)CBr:

bond	radicals formed	bond dissociation enthalpy (kJ/mol)
C-C	[CH3] + C[C](N)CBr	315.2
C-N	C[C](C)CBr + [NH2]	343.0
C-C	C[C](C)N + [CH2]Br	348.6
C-Br	[CH2]C(C)(C)N + [Br]	301.9
C-H	[CH2]C(C)(N)CBr + [H]	427.5
N-H	CC(C)([NH])CBr + [H]	425.8
C-H	CC(C)(N)[CH]Br + [H]	415.2

NCc1csc(C=O)n1:

bond	radicals formed	bond dissociation enthalpy (kJ/mol)
C-N	[NH2] + [CH2]c1csc(C=O)n1	314.2
C-C	[CH2]N + O=Cc1n[c]cs1	416.0
C-C	NCc1cs[c]n1 + [CH]=O	406.6
N-H	[NH]Cc1csc(C=O)n1 + [H]	416.9
C-H	N[CH]c1csc(C=O)n1 + [H]	336.2
C-H	NCc1[c]sc(C=O)n1 + [H]	494.8
C-H	NCc1csc([C]=O)n1 + [H]	387.6

CC(=O)NCSCC#N:

bond	radicals formed	bond dissociation enthalpy (kJ/mol)
C-C	[CH3] + N#CCSCN[C]=O	383.5
C-N	C[C]=O + N#CCSC[NH]	412.1
C-N	CC([NH])=O + [CH2]SCC#N	385.7
C-S	[CH2]NC(C)=O + N#CC[S]	302.8
C-S	CC(=O)NC[S] + [CH2]C#N	284.9
C-C	[CH2]SCNC(C)=O + [C]#N	473.9
C-H	[CH2]C(=O)NCSCC#N + [H]	414.9
N-H	CC(=O)[N]CSCC#N + [H]	457.8
C-H	CC(=O)N[CH]SCC#N + [H]	384.1
C-H	CC(=O)NCS[CH]C#N + [H]	356.9

CC(=O)OC=CCF:

bond	radicals formed	bond dissociation enthalpy (kJ/mol)
C-C	[CH3] + O=[C]OC=CCF	399.3
C-O	C[C]=O + [O]C=CCF	313.1
C-O	CC([O])=O + [CH]=CCF	421.7
C-C	[CH]=COC(C)=O + [CH2]F	438.1
C-F	[CH2]C=COC(C)=O + [F]	402.2
C-H	[CH2]C(=O)OC=CCF + [H]	411.4
C-H	CC(=O)O[C]=CCF + [H]	473.5
C-H	CC(=O)OC=[C]CF + [H]	472.6
C-H	CC(=O)OC=C[CH]F + [H]	354.7

CCOc1ncncn1:

bond	radicals formed	bond dissociation enthalpy (kJ/mol)
C-C	[CH3] + [CH2]Oc1ncncn1	379.4
C-O	[CH2]C + [O]c1ncncn1	382.7
C-O	CC[O] + [c]1ncncn1	458.2
C-H	[CH2]COc1ncncn1 + [H]	432.2
C-H	C[CH]Oc1ncncn1 + [H]	409.8
C-H	CCOc1n[c]ncn1 + [H]	451.6